Effects of one substituent (computed, gas phase, 298.15 K, ±0.5 kcal/mol)

Bond dissociation enthalpy

substituent,molecule,product,bond dissociation enthalpy (kcal/mol)
isopropenyl,C=C(C)CCCCOC,[CH2]C(=C)C + [CH2]CCOC,76.3
4-aminophenyl,COCCCCc1ccc(N)cc1,[CH2]CCOC + [CH2]c1ccc(N)cc1,76.5
cyano,COCCCCC#N,[CH2]CCOC + [CH2]C#N,84.2
trimethylsilyl,COCCCC[Si](C)(C)C,[CH2]CCOC + [CH2][Si](C)(C)C,86.4
methoxy,COCCCCOC,[CH2]OC + [CH2]CCOC,86.8
2-oxopropyl,COCCCCCC(C)=O,[CH2]CCOC + [CH2]CC(C)=O,88.9
aminomethyl,COCCCCCN,[CH2]CCOC + [CH2]CN,89.0
chloro,COCCCCCl,[CH2]CCOC + [CH2]Cl,89.3
2-hydroxyethyl,COCCCCCCO,[CH2]CCOC + [CH2]CCO,89.3
H,CCCCOC,[CH3] + [CH2]CCOC,89.5
benzyl,COCCCCCc1ccccc1,[CH2]CCOC + [CH2]Cc1ccccc1,89.8
fluoromethyl,COCCCCCF,[CH2]CCOC + [CH2]CF,90.1

substituent,molecule,product,bond dissociation enthalpy (kcal/mol)
H,FCCc1ccc(Cl)cc1,FC[CH]c1ccc(Cl)cc1 + [H],89.4
cyclopropyl,FC(Cc1ccc(Cl)cc1)C1CC1,FC([CH]c1ccc(Cl)cc1)C1CC1 + [H],89.8
isopropenyl,C=C(C)C(F)Cc1ccc(Cl)cc1,C=C(C)C(F)[CH]c1ccc(Cl)cc1 + [H],89.9
ethynyl,C#CC(F)Cc1ccc(Cl)cc1,C#CC(F)[CH]c1ccc(Cl)cc1 + [H],90.1
trifluoromethyl,FC(Cc1ccc(Cl)cc1)C(F)(F)F,FC([CH]c1ccc(Cl)cc1)C(F)(F)F + [H],90.1
propynyl,CC#CC(F)Cc1ccc(Cl)cc1,CC#CC(F)[CH]c1ccc(Cl)cc1 + [H],90.2
acetyl,CC(=O)C(F)Cc1ccc(Cl)cc1,CC(=O)C(F)[CH]c1ccc(Cl)cc1 + [H],91.0
aminomethyl,NCC(F)Cc1ccc(Cl)cc1,NCC(F)[CH]c1ccc(Cl)cc1 + [H],91.1
acetamido,CC(=O)NC(F)Cc1ccc(Cl)cc1,CC(=O)NC(F)[CH]c1ccc(Cl)cc1 + [H],91.6
cyanomethyl,N#CCC(F)Cc1ccc(Cl)cc1,N#CCC(F)[CH]c1ccc(Cl)cc1 + [H],91.8

Oxidation of the C(=O)-H group with hydrogen peroxide with OO

substituent,molecule,product,reaction enthalpy (kcal/mol)
trifluoromethoxy,C#CCC(CC=O)OC(F)(F)F,C#CCC(CC(=O)O)OC(F)(F)F + O,-89.2
hydroxy,C#CCC(O)CC=O,C#CCC(O)CC(=O)O + O,-88.9
methyl,C#CCC(C)CC=O,C#CCC(C)CC(=O)O + O,-88.8
H,C#CCCCC=O,C#CCCCC(=O)O + O,-88.8
difluoromethyl,C#CCC(CC=O)C(F)F,C#CCC(CC(=O)O)C(F)F + O,-88.6
cyanomethyl,C#CCC(CC#N)CC=O,C#CCC(CC#N)CC(=O)O + O,-88.6
acetyl,C#CCC(CC=O)C(C)=O,C#CCC(CC(=O)O)C(C)=O + O,-88.5
cyclopropyl,C#CCC(CC=O)C1CC1,C#CCC(CC(=O)O)C1CC1 + O,-88.0